## Enthalpies of isomers of C7H15BrO, calculated (isolated molecules, 298.15 K, machine-learned potential, ±0.4 kcal/mol)

isomer: ΔH relative to the lowest isomer listed (kcal/mol)
CC(C)(C)C[C@@H](O)CBr: 0.0
CC[C@@H](Br)CCCCO: 4.4
CCCC[C@@H](Br)COC: 14.3